Proton affinities (computed, gas phase, 298.15 K, ±0.02 eV):

**COCCc1cccc(N(C)C)c1**

ion formed	atom	proton affinity (eV)
COCCc1cccc([NH+](C)C)c1	N	9.971
C[OH+]CCc1cccc(N(C)C)c1	O	9.069

**CN(CC(=O)O)C(=O)CF**

ion formed	atom	proton affinity (eV)
CN(CC(=O)O)C(=[OH+])CF	O	9.220

**CSC=CC1CC1C**

ion formed	atom	proton affinity (eV)
C[SH+]C=CC1CC1C	S	8.881

**COC(=O)c1ccc(OC(C)=O)cn1**

ion formed	atom	proton affinity (eV)
COC(=O)c1ccc(OC(C)=O)c[nH+]1	N	9.821
COC(=[OH+])c1ccc(OC(C)=O)cn1	O	9.257
COC(=O)c1ccc(OC(C)=[OH+])cn1	O	8.326

**Fc1ccc(N2C=CCC2)cc1**

ion formed	atom	proton affinity (eV)
Fc1ccc([NH+]2C=CCC2)cc1	N	9.475

**COC(CC1CC1)=NCC1CC1**

ion formed	atom	proton affinity (eV)
COC(CC1CC1)=[NH+]CC1CC1	N	10.289

**CSc1ccc2cc(-c3ccccc3)oc2c1**

ion formed	atom	proton affinity (eV)
C[SH+]c1ccc2cc(-c3ccccc3)oc2c1	S	8.926